**Enthalpies of homolysis of CP(C)c1nccs1 (calculated, isolated molecules, 298.15 K, ±1.9 kJ/mol)**

bond  radicals formed                        enthalpy of homolysis (kJ/mol)
C-P   methyl radical, [CH3] + C[P]c1nccs1    294
C-P   C[P]C + [c]1nccs1                      363
C-H   [CH2]P(C)c1nccs1 + hydrogen atom, [H]  410
C-H   CP(C)c1n[c]cs1 + hydrogen atom, [H]    476
C-H   CP(C)c1nc[c]s1 + hydrogen atom, [H]    495